Conformers, calculated (isolated molecules, atoms numbered as in the SMILES, hydrogens last, ±0.1 kcal/mol)

C[C@@H]1CCCC[C@H]2C[C@H]2N1:

conformer  shape                    energy above the lowest (kcal/mol)
1          differs in other angles  0.00
2          differs in other angles  3.09
3          differs in other angles  7.65

O=C(O)[C@@H](NCCl)c1ccc(Cl)cc1:

conformer  shape                                                                                      energy above the lowest (kcal/mol)
1          O1-C2-O3-H15 0°; O1-C2-C4-N5 7°; C2-C4-N5-C6 -164°; C4-N5-C6-Cl7 61°; C2-C4-C8-C9 -73°     0.00
2          O1-C2-O3-H15 -2°; O1-C2-C4-N5 -16°; C2-C4-N5-C6 -65°; C4-N5-C6-Cl7 -60°; C2-C4-C8-C9 -69°  1.52
3          O1-C2-O3-H15 0°; O1-C2-C4-N5 -136°; C2-C4-N5-C6 -175°; C4-N5-C6-Cl7 61°; C2-C4-C8-C9 -65°  1.98
4          O1-C2-O3-H15 1°; O1-C2-C4-N5 149°; C2-C4-N5-C6 -65°; C4-N5-C6-Cl7 -61°; C2-C4-C8-C9 -76°   2.96
5          O1-C2-O3-H15 -1°; O1-C2-C4-N5 -29°; C2-C4-N5-C6 169°; C4-N5-C6-Cl7 74°; C2-C4-C8-C9 127°   4.44

C=C[C@@H](S/C=C\CF)c1ccc(N)cc1:

conformer  shape                                                                                       energy above the lowest (kcal/mol)
1          C1-C2-C3-S4 112°; C2-C3-S4-C5 -61°; C3-S4-C5-C6 -149°; C5-C6-C7-F8 140°; C2-C3-C9-C10 118°  0.00
2          C1-C2-C3-S4 110°; C2-C3-S4-C5 174°; C3-S4-C5-C6 150°; C5-C6-C7-F8 -139°; C2-C3-C9-C10 -63°  0.47
3          C1-C2-C3-S4 108°; C2-C3-S4-C5 172°; C3-S4-C5-C6 148°; C5-C6-C7-F8 -141°; C2-C3-C9-C10 116°  0.49
4          C1-C2-C3-S4 116°; C2-C3-S4-C5 -58°; C3-S4-C5-C6 158°; C5-C6-C7-F8 -137°; C2-C3-C9-C10 124°  0.50
5          C1-C2-C3-S4 117°; C2-C3-S4-C5 74°; C3-S4-C5-C6 -146°; C5-C6-C7-F8 139°; C2-C3-C9-C10 179°   1.00

COc1ccc(N[C@@H](C(=O)O)C(F)(F)F)cc1:

conformer  shape                                                                                                                     energy above the lowest (kcal/mol)
1          C1-O2-C3-C4 0°; C5-C6-N7-C8 35°; C6-N7-C8-C9 129°; N7-C8-C9-O10 4°; C8-C9-O11-H25 -179°; hydrogen bond N7-H···O10 2.14 Å  0.00
2          C1-O2-C3-C4 0°; C5-C6-N7-C8 -158°; C6-N7-C8-C9 66°; N7-C8-C9-O10 36°; C8-C9-O11-H25 -179°                                 0.80
3          C1-O2-C3-C4 0°; C5-C6-N7-C8 16°; C6-N7-C8-C9 62°; N7-C8-C9-O10 -135°; C8-C9-O11-H25 -179°                                 0.81
4          C1-O2-C3-C4 179°; C5-C6-N7-C8 158°; C6-N7-C8-C9 85°; N7-C8-C9-O10 -158°; C8-C9-O11-H25 -4°                                1.07
5          C1-O2-C3-C4 0°; C5-C6-N7-C8 -25°; C6-N7-C8-C9 167°; N7-C8-C9-O10 37°; C8-C9-O11-H25 -178°                                 1.68

CC(=O)CC[SiH2]C(N)=O:

conformer  shape                                                                                                                          energy above the lowest (kcal/mol)
1          C1-C2-C4-C5 177°; C2-C4-C5-Si6 -50°; C4-C5-Si6-C7 -16°; C5-Si6-C7-N8 144°; Si6-C7-N8-H19 -174°                                 0.00
2          C1-C2-C4-C5 173°; C2-C4-C5-Si6 -64°; C4-C5-Si6-C7 115°; C5-Si6-C7-N8 -36°; Si6-C7-N8-H19 -13°; hydrogen bond N8-H···O3 2.02 Å  0.86
3          C1-C2-C4-C5 180°; C2-C4-C5-Si6 64°; C4-C5-Si6-C7 -117°; C5-Si6-C7-N8 41°; Si6-C7-N8-H19 12°; hydrogen bond N8-H···O3 2.03 Å    0.89

C#CCC[SiH2]C(=O)O:

conformer  shape                                                                         energy above the lowest (kcal/mol)
1          C2-C3-C4-Si5 60°; C3-C4-Si5-C6 56°; C4-Si5-C6-O7 10°; Si5-C6-O8-H16 -179°     0.00
2          C2-C3-C4-Si5 -178°; C3-C4-Si5-C6 -63°; C4-Si5-C6-O7 -1°; Si5-C6-O8-H16 180°   0.40
3          C2-C3-C4-Si5 -53°; C3-C4-Si5-C6 87°; C4-Si5-C6-O7 37°; Si5-C6-O8-H16 -178°    0.64
4          C2-C3-C4-Si5 57°; C3-C4-Si5-C6 161°; C4-Si5-C6-O7 -3°; Si5-C6-O8-H16 180°     0.69
5          C2-C3-C4-Si5 -58°; C3-C4-Si5-C6 -55°; C4-Si5-C6-O7 169°; Si5-C6-O8-H16 -178°  0.82